## Conformers (calculated, isolated molecules, atoms numbered as in the SMILES, hydrogens last, machine-learned potential, ±0.4 kJ/mol)

### c1ncc(CCc2ccc3oncc3c2)cn1

conformer	shape	energy above the lowest (kJ/mol)
1	C3-C4-C5-C6 -92°; C4-C5-C6-C7 62°; C5-C6-C7-C8 79°	0.0
2	C3-C4-C5-C6 -85°; C4-C5-C6-C7 -63°; C5-C6-C7-C8 -82°	0.0
3	C3-C4-C5-C6 -86°; C4-C5-C6-C7 -62°; C5-C6-C7-C8 93°	1.4
4	C3-C4-C5-C6 -91°; C4-C5-C6-C7 63°; C5-C6-C7-C8 -92°	1.4
5	C3-C4-C5-C6 -86°; C4-C5-C6-C7 -180°; C5-C6-C7-C8 82°	4.4

### O=C(OCC(F)(F)F)[C@H](O)S

conformer	shape	energy above the lowest (kJ/mol)
1	O1-C2-O3-C4 6°; C2-O3-C4-C5 98°; O3-C4-C5-F6 -59°; O1-C2-C9-O10 29°; C2-C9-O10-H15 -33°; hydrogen bond O10-H···O1 2.22 Å	0.0
2	O1-C2-O3-C4 3°; C2-O3-C4-C5 176°; O3-C4-C5-F6 60°; O1-C2-C9-O10 30°; C2-C9-O10-H15 -34°; hydrogen bond O10-H···O1 2.24 Å	0.5
3	O1-C2-O3-C4 2°; C2-O3-C4-C5 -103°; O3-C4-C5-F6 180°; O1-C2-C9-O10 32°; C2-C9-O10-H15 -34°; hydrogen bond O10-H···O1 2.24 Å	0.9
4	O1-C2-O3-C4 3°; C2-O3-C4-C5 175°; O3-C4-C5-F6 -60°; O1-C2-C9-O10 15°; C2-C9-O10-H15 -24°; hydrogen bond O10-H···O1 2.15 Å	3.0
5	O1-C2-O3-C4 0°; C2-O3-C4-C5 -102°; O3-C4-C5-F6 59°; O1-C2-C9-O10 23°; C2-C9-O10-H15 -38°	4.3

### CC(=O)C[C@H](O)/C=C/S(C)(=O)=O

conformer	shape	energy above the lowest (kJ/mol)
1	C1-C2-C4-C5 -172°; C2-C4-C5-O6 -62°; C4-C5-O6-H19 62°; C4-C5-C7-C8 118°; C7-C8-S9-C10 -114°; hydrogen bond O6-H···O3 2.05 Å	0.0
2	C1-C2-C4-C5 -170°; C2-C4-C5-O6 -63°; C4-C5-O6-H19 63°; C4-C5-C7-C8 125°; C7-C8-S9-C10 116°; hydrogen bond O6-H···O3 2.06 Å	1.9
3	C1-C2-C4-C5 163°; C2-C4-C5-O6 61°; C4-C5-O6-H19 -55°; C4-C5-C7-C8 132°; C7-C8-S9-C10 116°; hydrogen bond O6-H···O3 2.00 Å	5.9
4	C1-C2-C4-C5 150°; C2-C4-C5-O6 59°; C4-C5-O6-H19 -47°; C4-C5-C7-C8 121°; C7-C8-S9-C10 -114°; hydrogen bond O6-H···O3 1.92 Å	5.9

### CC(=O)C[C@H](O)/C=C\S(C)(=O)=O

conformer	shape	energy above the lowest (kJ/mol)
1	C1-C2-C4-C5 -165°; C2-C4-C5-O6 -64°; C4-C5-O6-H19 61°; C4-C5-C7-C8 -87°; C7-C8-S9-C10 -95°; hydrogen bond O6-H···O3 2.03 Å	0.0
2	C1-C2-C4-C5 -168°; C2-C4-C5-O6 -63°; C4-C5-O6-H19 61°; C4-C5-C7-C8 -90°; C7-C8-S9-C10 -87°; hydrogen bond O6-H···O3 2.04 Å	0.0
3	C1-C2-C4-C5 167°; C2-C4-C5-O6 61°; C4-C5-O6-H19 -55°; C4-C5-C7-C8 -90°; C7-C8-S9-C10 -94°; hydrogen bond O6-H···O3 2.04 Å	3.3
4	C1-C2-C4-C5 168°; C2-C4-C5-O6 62°; C4-C5-O6-H19 -56°; C4-C5-C7-C8 -85°; C7-C8-S9-C10 -105°; hydrogen bond O6-H···O3 2.07 Å	3.4
5	C1-C2-C4-C5 178°; C2-C4-C5-O6 -166°; C4-C5-O6-H19 176°; C4-C5-C7-C8 136°; C7-C8-S9-C10 -82°; hydrogen bond O6-H···O12 1.83 Å	8.6

### COC(=O)[C@H](N)C(C)(C)C

conformer	shape	energy above the lowest (kJ/mol)
1	C1-O2-C3-O4 3°; O2-C3-C5-N6 -139°; C3-C5-N6-H15 -44°; C3-C5-C7-C8 72°	0.0
2	C1-O2-C3-O4 0°; O2-C3-C5-N6 43°; C3-C5-N6-H15 -51°; C3-C5-C7-C8 76°	5.8

### ONc1cnccc1CCCc1cccc(B(O)O)c1

conformer	shape	energy above the lowest (kJ/mol)
1	H21-O1-N2-C3 -130°; O1-N2-C3-C4 -119°; C7-C8-C9-C10 -33°; C8-C9-C10-C11 -63°; C9-C10-C11-C12 -63°	0.0
2	H21-O1-N2-C3 -140°; O1-N2-C3-C4 16°; C7-C8-C9-C10 105°; C8-C9-C10-C11 159°; C9-C10-C11-C12 -64°; hydrogen bond O1-H···O19 2.10 Å	5.0
3	H21-O1-N2-C3 -118°; O1-N2-C3-C4 142°; C7-C8-C9-C10 120°; C8-C9-C10-C11 -56°; C9-C10-C11-C12 78°	10.7
4	H21-O1-N2-C3 -130°; O1-N2-C3-C4 -122°; C7-C8-C9-C10 -117°; C8-C9-C10-C11 60°; C9-C10-C11-C12 61°	19.2
5	H21-O1-N2-C3 49°; O1-N2-C3-C4 -115°; C7-C8-C9-C10 -103°; C8-C9-C10-C11 179°; C9-C10-C11-C12 60°	27.8